Geometry (computed, gas phase, Å, at the energy minimum)

13
C4H6ClNO
H 1.486 1.133 -0.243
C -1.085 -0.109 -0.629
H 0.408 -1.658 -0.836
C -1.034 0.250 0.845
H 2.105 -0.430 0.325
H 0.631 -0.337 -1.986
C 0.330 -0.581 -0.971
N 0.300 0.167 1.207
C 1.206 0.123 0.068
H -1.864 -0.842 -0.815
O -1.945 0.559 1.570
H -1.349 0.805 -1.163
Cl 0.811 0.921 2.627
SMILES: O=C1CCCN1Cl

34
C12H13ClFN3O4
H 2.788 -1.864 -0.609
H -1.871 -2.105 0.874
H 0.432 -2.187 0.949
H -0.828 -2.605 -1.246
C 0.040 -1.948 -1.133
H -1.737 1.640 1.045
C -2.247 -0.181 0.016
N 2.118 -0.602 1.151
F -1.274 -0.652 2.115
H -2.533 1.867 -0.492
H 1.175 -3.183 -2.464
H -0.420 0.901 -1.611
H 1.398 -3.578 -0.761
H -0.345 2.523 -0.950
C -1.369 -1.139 0.816
C -3.665 -0.257 0.548
O 2.747 4.089 0.941
N 2.822 1.556 1.234
O -4.263 0.598 1.101
C 0.989 -0.242 0.526
C 0.045 -1.398 0.300
C -0.441 1.478 -0.685
C 1.670 3.480 0.459
H -0.066 -1.147 -1.865
C 1.287 -2.753 -1.470
O 2.459 -1.960 -1.507
C 0.748 1.081 0.141
H 3.336 3.397 1.292
C 1.719 1.968 0.597
C -1.781 1.270 0.022
H -2.286 -0.565 -1.007
O 0.748 4.080 -0.021
N 3.040 0.286 1.464
Cl -4.436 -1.845 0.230
SMILES: O=C(O)c1nnnc2c1CC[C@H](C(=O)Cl)[C@H](F)[C@H]2CCO

34
C12H13ClFN3O4
O 0.758 4.193 -1.356
H -0.977 -0.334 1.210
C -0.738 -0.822 0.262
H -0.098 1.696 1.330
C -1.675 -2.926 1.319
C 1.641 -0.328 1.123
C -0.537 2.240 -1.888
C -0.912 0.192 -0.841
H 2.280 0.992 -0.453
H -2.490 -3.646 1.224
C -1.683 -2.014 0.108
H -1.944 -2.693 3.241
C 0.023 3.630 -2.120
H 0.728 2.914 0.365
H -0.741 -3.492 1.388
H 2.502 1.620 1.160
O -1.846 -2.119 2.480
C 0.727 -1.268 0.344
H -2.693 -1.636 -0.044
N -1.844 0.630 -2.906
H 0.771 -2.250 0.809
H -1.427 -2.588 -0.782
C 1.810 1.066 0.527
C 3.004 -0.969 1.290
H -0.940 3.519 -3.713
H 1.211 -0.261 2.128
N -1.650 -0.187 -1.885
C -0.316 1.457 -0.765
Cl 2.949 -2.470 2.273
O -0.371 4.174 -3.267
F 1.234 -1.418 -0.944
O 4.033 -0.573 0.866
N -1.289 1.814 -2.913
C 0.499 1.857 0.429
SMILES: O=C(O)c1nnnc2c1CC[C@H](C(=O)Cl)[C@H](F)[C@@H]2CCO

34
C12H13ClFN3O4
H -1.689 1.583 1.718
H -2.290 3.175 -2.408
N -0.596 0.563 -2.796
H -1.065 -2.557 -2.165
C 0.294 0.839 2.205
H -1.567 -0.164 1.709
C -0.169 -3.511 -0.731
O -1.319 -2.918 -1.312
O 2.209 1.782 -0.748
C 1.711 1.891 0.323
H 2.617 -0.502 -0.016
C -2.292 2.864 -0.569
C 0.994 -2.544 -0.586
N -1.284 1.547 -2.274
H -0.037 -1.531 0.996
O -2.600 3.137 0.558
H -0.489 -3.856 0.253
C -1.050 0.758 1.433
C 0.598 -1.266 0.146
H 2.411 0.975 2.040
H 0.303 1.752 2.794
F 2.308 -1.396 1.755
H 1.777 -3.041 -0.012
C -0.158 -0.264 -0.689
N -0.027 -0.336 -2.014
H 0.149 -4.388 -1.301
C -0.910 0.740 -0.062
Cl 1.112 3.476 0.870
H 0.363 0.010 2.908
C -1.461 1.653 -0.949
O -2.650 3.606 -1.611
H 1.406 -2.293 -1.563
C 1.569 0.795 1.363
C 1.831 -0.576 0.736
SMILES: O=C(O)c1nnnc2c1CC[C@H](C(=O)Cl)[C@@H](F)[C@@H]2CCO

39
C12H17N5O3S2
N -1.480 -0.085 5.041
C 1.445 -0.822 -0.768
H 2.182 -0.934 -3.523
H 0.490 4.020 1.027
C 1.669 2.691 -0.180
O 0.473 0.082 -0.296
H 0.178 4.164 -0.692
O -2.557 -1.853 -1.048
O -0.762 -2.939 0.279
H 1.603 2.217 -1.162
H 2.505 3.390 -0.216
C 0.859 -1.494 -1.958
H -2.471 0.817 2.043
H 2.861 1.070 0.653
S -1.459 -2.750 -0.951
C -1.228 -0.338 3.941
C 1.946 1.621 0.879
H -1.278 -4.918 -1.398
H 2.088 2.082 1.858
C 0.747 0.689 0.970
C 0.369 3.445 0.105
H 1.674 -1.563 0.002
H -1.715 3.073 0.549
N 0.625 -2.107 -4.097
S 0.893 -0.550 2.290
N 1.359 -1.419 -3.208
H -1.050 2.008 -0.684
N -1.989 -4.202 -1.442
H -1.261 -1.643 2.307
H -2.455 -4.163 -2.338
H -1.850 -0.097 0.662
C -0.930 -0.634 2.540
N -0.370 -2.626 -3.442
C -0.829 2.505 0.262
C -0.258 -2.275 -2.133
H -0.302 1.980 2.266
C -1.573 0.401 1.590
C -0.520 1.463 1.326
H 2.370 -0.309 -1.054
SMILES: N#C[C@H]1C[C@@H]2CCCC[C@@]2(OCc2[nH]nnc2S(N)(=O)=O)S1

20
C9H7ClO3
H -1.283 1.490 2.940
H 1.393 -0.588 -3.096
C -0.169 -0.342 0.314
C -1.053 0.623 2.338
O 0.693 -1.246 -1.677
O 1.691 0.180 -3.624
O 1.719 2.379 -3.341
H -0.237 -2.484 0.187
Cl -1.419 -3.335 2.637
C 0.795 1.141 -1.555
C 0.460 -0.236 -1.031
H -1.805 -0.779 3.790
H -0.116 1.741 -1.580
H 1.453 1.641 -0.843
C -1.349 -0.645 2.821
C -1.050 -1.757 2.038
C -0.465 -1.620 0.792
C -0.464 0.780 1.089
H -0.241 1.774 0.731
C 1.448 1.285 -2.929
SMILES: O=C(O)CC(=O)c1cccc(Cl)c1